# Bond lengths and angles of COC[C@H]1CC[C@H]1C#N, calculated (isolated molecules, atoms numbered as in the SMILES, hydrogens last)

bond: length (Å)
C1-O2: 1.411
O2-C3: 1.410
C3-C4: 1.509
C4-C5: 1.549
C5-C6: 1.545
C6-C7: 1.550
C7-C8: 1.455
C8#N9: 1.157
C7-C4: 1.560

angle: value (degrees)
C1-O2-C3: 111.9
O2-C3-C4: 109.1
C3-C4-C5: 114.8
C3-C4-C7: 114.2
C5-C4-C7: 88.3
C4-C5-C6: 89.7
C5-C6-C7: 88.8
C6-C7-C8: 118.6
C6-C7-C4: 89.1
C8-C7-C4: 117.3
C7-C8-N9: 178.2